## Heats of reaction, calculated (isolated molecules, 298.15 K, ±0.03 eV)

| reaction | reaction enthalpy (eV) | ΔG (eV) |
| --- | --- | --- |
| O=C1OCCC1O + chlorine, ClCl = O=C1OCCC1(O)Cl + hydrogen chloride, Cl | -1.407 | -1.367 |
| O=C1OCCC1O + chlorine, ClCl = O=C1OCC(Cl)C1O + hydrogen chloride, Cl | -1.186 | -1.168 |
| O=C1OCCC1OC(F)(F)F + chlorine, ClCl = O=C1OCCC1(Cl)OC(F)(F)F + hydrogen chloride, Cl | -1.122 | -1.063 |
| O=C1OCCC1OC(F)(F)F + chlorine, ClCl = O=C1OC(Cl)CC1OC(F)(F)F + hydrogen chloride, Cl | -1.319 | -1.289 |
| O=C1OCCC1c1ccc(C(F)(F)F)cc1 + nitric acid, O[N+](=O)[O-] = O=C1OCCC1c1ccc(C(F)(F)F)c([N+](=O)[O-])c1 + water, O | -0.951 | -0.860 |
| O=C1OCCC1c1ccc(C(F)(F)F)cc1 + chlorine, ClCl = O=C1OCCC1c1ccc(C(F)(F)F)c(Cl)c1 + hydrogen chloride, Cl | -1.128 | -1.093 |
| O=C1OCCC1c1ccc(Cl)cc1 + chlorine, ClCl = O=C1OCCC1(Cl)c1ccc(Cl)cc1 + hydrogen chloride, Cl | -1.178 | -1.130 |
| O=C1OCCC1c1ccc(Cl)cc1 + chlorine, ClCl = O=C1OCCC1c1ccc(Cl)cc1Cl + hydrogen chloride, Cl | -1.270 | -1.235 |